Enthalpies of isomers (calculated, isolated molecules, 298.15 K):

**C17H23N3O2 (±0.3 kcal/mol)**

| isomer | enthalpy above the lowest of these (kcal/mol) |
| --- | --- |
| CNc1ccc2cncnc2c1CO[C@H]1CC[C@H](OC)CC1 | 1.6 |
| CNc1ccc2cncnc2c1CO[C@H]1CC[C@@H](OC)CC1 | 0.0 |

**C6H9NO3S (±0.2 kcal/mol)**

| isomer | enthalpy above the lowest of these (kcal/mol) |
| --- | --- |
| C[S@@](=O)[C@@H](C#N)CCC(=O)O | 0.0 |
| C[S@@](=O)[C@H](C#N)CCC(=O)O | 0.5 |

**C4H9ClO2 (±0.3 kcal/mol)**

| isomer | enthalpy above the lowest of these (kcal/mol) |
| --- | --- |
| C[C@@H](O)[C@@H](O)CCl | 0.0 |
| OCCC[C@@H](O)Cl | 0.3 |

**C6H10N2O2 (±0.5 kcal/mol)**

| isomer | enthalpy above the lowest of these (kcal/mol) |
| --- | --- |
| CC(=O)N[C@@H]1NC(=O)[C@H]1C | 4.9 |
| N[C@@H]1CCN(C=O)C(=O)C1 | 0.0 |
| C#CC[C@@H](NCN)C(=O)O | 47.5 |
| COCN(C=O)CCC#N | 27.2 |
| CN(CC#N)C(=O)CCO | 20.9 |
| C#CCNC(=O)OCCN | 47.7 |

**C3H4N2O2 (±0.3 kcal/mol)**

| isomer | enthalpy above the lowest of these (kcal/mol) |
| --- | --- |
| NC=C=C[N+](=O)[O-] | 4.3 |
| C=C/C=N/[N+](=O)[O-] | 0.0 |

**C7H11N3 (±0.5 kcal/mol)**

| isomer | enthalpy above the lowest of these (kcal/mol) |
| --- | --- |
| CC(C)CC(N)(C#N)C#N | 28.8 |
| Cc1cnc(N(C)C)nc1 | 13.4 |
| CN(C)c1cccnc1N | 15.3 |
| c1n[nH]c2c1CCNCC2 | 25.7 |
| CC(C)c1cnc(N)nc1 | 0.0 |
| Cc1ccc(N)c(NN)c1 | 27.9 |

**C11H19N3O (±0.2 kcal/mol)**

| isomer | enthalpy above the lowest of these (kcal/mol) |
| --- | --- |
| C#C[C@@H]1C[C@@H](NC)[C@@H]2N[C@@H](NC)OC[C@H]21 | 0.6 |
| C#C[C@@H]1C[C@@H](NC)[C@H]2N[C@H](NC)OC[C@@H]21 | 2.3 |
| C#C[C@@H]1C[C@@H](NC)[C@H]2N[C@@H](NC)OC[C@@H]21 | 0.3 |
| C#C[C@@H]1C[C@H](NC)[C@H]2N[C@@H](NC)OC[C@@H]21 | 0.0 |

**C11H9NO5S (±0.8 kcal/mol)**

| isomer | enthalpy above the lowest of these (kcal/mol) |
| --- | --- |
| CS(=O)(=O)c1ccc(-c2ccc([N+](=O)[O-])cc2)o1 | 33.3 |
| COC(=O)c1nocc1S(=O)(=O)c1ccccc1 | 0.0 |
| CS(=O)(=O)c1oc(-c2ccccc2)cc1[N+](=O)[O-] | 41.7 |